Conformers, computed (gas phase, atoms numbered as in the SMILES, hydrogens last, ±0.1 kcal/mol)

C#CN(C)C(=O)CC(F)(F)[N@@]1C[C@]1(C(=O)O)C(C)(CCl)CCl

conformer	shape	relative energy (kcal/mol)
1	C2-N3-C5-O6 -180°; N3-C5-C7-C8 -94°; C5-C7-C8-F9 74°; C7-C8-N11-C12 -159°; C12-C13-C14-O15 -55°	0.00
2	C2-N3-C5-O6 173°; N3-C5-C7-C8 -90°; C5-C7-C8-F9 62°; C7-C8-N11-C12 86°; C12-C13-C14-O15 -34°	1.71
3	C2-N3-C5-O6 169°; N3-C5-C7-C8 105°; C5-C7-C8-F9 -77°; C7-C8-N11-C12 -174°; C12-C13-C14-O15 -50°	1.96
4	C2-N3-C5-O6 177°; N3-C5-C7-C8 -96°; C5-C7-C8-F9 174°; C7-C8-N11-C12 87°; C12-C13-C14-O15 -45°	2.08
5	C2-N3-C5-O6 176°; N3-C5-C7-C8 101°; C5-C7-C8-F9 67°; C7-C8-N11-C12 87°; C12-C13-C14-O15 -57°	3.01

C#CN(C)[C@@](O)(c1ncc[nH]1)c1ccncc1CC1CCC1

conformer	shape	relative energy (kcal/mol)
1	C2-N3-C5-O6 171°; N3-C5-O6-H27 127°; N3-C5-C7-N8 -130°; N3-C5-C12-C13 -123°; C16-C17-C18-C19 78°; hydrogen bond O6-H···N8 2.00 Å	0.00
2	C2-N3-C5-O6 64°; N3-C5-O6-H27 107°; N3-C5-C7-N8 -113°; N3-C5-C12-C13 -21°; C16-C17-C18-C19 89°; hydrogen bond O6-H···N8 2.04 Å	2.04
3	C2-N3-C5-O6 67°; N3-C5-O6-H27 103°; N3-C5-C7-N8 -106°; N3-C5-C12-C13 -33°; C16-C17-C18-C19 -102°; hydrogen bond O6-H···N8 2.04 Å	2.24
4	C2-N3-C5-O6 -66°; N3-C5-O6-H27 131°; N3-C5-C7-N8 -146°; N3-C5-C12-C13 129°; C16-C17-C18-C19 76°; hydrogen bond O6-H···N8 2.04 Å	2.64
5	C2-N3-C5-O6 63°; N3-C5-O6-H27 107°; N3-C5-C7-N8 -111°; N3-C5-C12-C13 -19°; C16-C17-C18-C19 -9°; hydrogen bond O6-H···N8 2.05 Å	3.68